Computed conformers (gas phase, atoms numbered as in the SMILES, hydrogens last, from a machine-learned potential, ±0.1 kcal/mol)

**C#Cc1c[nH]c(C=C)n1**

conformer: shape, ΔE (kcal/mol)
1: N5-C6-C7-C8 0°, 0.00
2: N5-C6-C7-C8 -180°, 0.18

15
C#Cc1c[nH]c(C=C)n1 conformer 1, 0.00 kcal/mol
C 2.61 3.08 0.71
C 1.90 2.14 0.45
C 1.08 1.02 0.13
C 1.41 -0.04 -0.68
N 0.30 -0.85 -0.67
C -0.64 -0.26 0.13
C -1.95 -0.82 0.40
C -2.43 -1.96 -0.09
N -0.20 0.87 0.63
H 3.23 3.91 0.94
H 2.30 -0.27 -1.23
H 0.21 -1.72 -1.16
H -2.55 -0.21 1.06
H -3.42 -2.30 0.16
H -1.85 -2.59 -0.76

15
C#Cc1c[nH]c(C=C)n1 conformer 2, 0.18 kcal/mol
C -2.05 -1.49 2.95
C -1.47 -1.19 1.93
C -0.79 -0.84 0.73
C -0.75 -1.56 -0.43
N 0.03 -0.82 -1.28
C 0.42 0.30 -0.62
C 1.26 1.31 -1.24
C 1.66 2.42 -0.61
N -0.06 0.32 0.61
H -2.56 -1.75 3.84
H -1.19 -2.50 -0.71
H 0.27 -1.07 -2.23
H 1.56 1.13 -2.27
H 1.36 2.60 0.42
H 2.29 3.15 -1.10

**C/C=C/Cc1ccccc1**

1: C2-C3-C4-C5 120°; C3-C4-C5-C6 123°, 0.00
2: C2-C3-C4-C5 0°; C3-C4-C5-C6 89°, 0.01
3: C2-C3-C4-C5 121°; C3-C4-C5-C6 -64°, 0.02

**O=C(CCCO)O/N=C\CF**

1: O1-C2-C3-C4 -21°; C2-C3-C4-C5 -78°; C3-C4-C5-O6 49°; C4-C5-O6-H18 50°; O1-C2-O7-N8 -1°, 0.00
2: O1-C2-C3-C4 78°; C2-C3-C4-C5 68°; C3-C4-C5-O6 61°; C4-C5-O6-H18 -75°; O1-C2-O7-N8 -173°; hydrogen bond O6-H···N8 2.10 Å, 0.07
3: O1-C2-C3-C4 3°; C2-C3-C4-C5 73°; C3-C4-C5-O6 61°; C4-C5-O6-H18 -177°; O1-C2-O7-N8 179°, 0.11
4: O1-C2-C3-C4 0°; C2-C3-C4-C5 -180°; C3-C4-C5-O6 61°; C4-C5-O6-H18 179°; O1-C2-O7-N8 -178°, 0.55

**COCC(=O)NCCl**

1: C1-O2-C3-C4 179°; O2-C3-C4-O5 -179°; C3-C4-N6-C7 -173°; C4-N6-C7-Cl8 91°, 0.00
2: C1-O2-C3-C4 -84°; O2-C3-C4-O5 166°; C3-C4-N6-C7 -169°; C4-N6-C7-Cl8 89°, 0.75
3: C1-O2-C3-C4 68°; O2-C3-C4-O5 -131°; C3-C4-N6-C7 -8°; C4-N6-C7-Cl8 -96°, 4.93
4: C1-O2-C3-C4 177°; O2-C3-C4-O5 -129°; C3-C4-N6-C7 15°; C4-N6-C7-Cl8 76°, 5.00

16
COCC(=O)NCCl conformer 1, 0.00 kcal/mol
C -1.66 1.02 1.94
O -1.00 0.42 0.84
C 0.35 0.79 0.77
C 1.04 0.12 -0.40
O 2.22 0.30 -0.61
N 0.23 -0.65 -1.18
C 0.76 -1.43 -2.23
Cl 1.18 -3.11 -1.69
H -1.62 2.11 1.87
H -1.19 0.71 2.88
H -2.69 0.69 1.92
H 0.89 0.49 1.68
H 0.46 1.87 0.66
H -0.71 -0.81 -0.85
H 0.05 -1.55 -3.03
H 1.69 -0.98 -2.57

16
COCC(=O)NCCl conformer 2, 0.75 kcal/mol
C -0.44 2.03 -1.04
O -0.22 1.72 0.32
C 0.98 1.01 0.51
C 0.86 -0.49 0.28
O 1.84 -1.19 0.17
N -0.42 -0.95 0.24
C -0.69 -2.34 0.26
Cl -0.85 -2.99 1.94
H 0.35 2.69 -1.42
H -1.39 2.55 -1.10
H -0.48 1.13 -1.66
H 1.28 1.15 1.55
H 1.79 1.38 -0.13
H -1.14 -0.29 0.49
H -1.63 -2.56 -0.23
H 0.14 -2.87 -0.19

16
COCC(=O)NCCl conformer 3, 4.93 kcal/mol
C 0.07 0.06 2.01
O 1.00 0.16 0.95
C 0.95 -0.97 0.11
C -0.34 -1.09 -0.70
O -0.96 -2.13 -0.74
N -0.74 -0.01 -1.43
C -0.19 1.30 -1.43
Cl -1.08 2.44 -0.34
H 0.27 -0.82 2.62
H 0.18 0.96 2.61
H -0.96 0.02 1.64
H 1.04 -1.90 0.67
H 1.80 -0.89 -0.58
H -1.63 -0.14 -1.89
H -0.26 1.74 -2.42
H 0.83 1.29 -1.08

16
COCC(=O)NCCl conformer 4, 5.00 kcal/mol
C 0.04 1.86 -1.53
O 0.21 0.53 -1.06
C -0.94 0.08 -0.38
C -0.78 -1.36 0.05
O -1.62 -2.19 -0.21
N 0.35 -1.69 0.77
C 1.22 -0.77 1.39
Cl 0.56 -0.07 2.93
H -0.80 1.91 -2.23
H 0.95 2.14 -2.04
H -0.14 2.54 -0.70
H -1.82 0.11 -1.03
H -1.14 0.70 0.50
H 0.32 -2.63 1.13
H 2.15 -1.26 1.67
H 1.42 0.08 0.74

**C=C(/C=C\NC(C)=O)OC**

1: C1-C2-C3-C4 -180°; C3-C4-N5-C6 -179°; C4-N5-C6-C7 179°; C1-C2-O9-C10 -1°, 0.00
2: C1-C2-C3-C4 180°; C3-C4-N5-C6 180°; C4-N5-C6-C7 0°; C1-C2-O9-C10 0°, 1.83
3: C1-C2-C3-C4 -41°; C3-C4-N5-C6 -178°; C4-N5-C6-C7 174°; C1-C2-O9-C10 -2°, 3.26
4: C1-C2-C3-C4 -41°; C3-C4-N5-C6 -177°; C4-N5-C6-C7 178°; C1-C2-O9-C10 -2°, 3.30
5: C1-C2-C3-C4 -41°; C3-C4-N5-C6 -179°; C4-N5-C6-C7 -4°; C1-C2-O9-C10 -1°, 4.91